# Geometry, computed (gas phase, Å, at the energy minimum)

## O=[N+]([O-])c1ccc([N+](=O)[O-])nc1, C5H3N3O4

Rotational constants (GHz): 3.117, 0.500, 0.431

15
C5H3N3O4
O 3.537 -0.056 0.346
O -3.111 -1.129 0.948
C 0.942 -0.620 0.724
O 3.131 1.383 -1.229
N 0.544 1.002 -1.018
O -3.421 0.348 -0.612
H -0.827 -1.545 1.561
C -0.420 -0.842 0.851
C -0.765 0.791 -0.895
H -1.429 1.352 -1.535
N -2.715 -0.316 0.128
C -1.264 -0.119 0.027
H 1.674 -1.135 1.323
N 2.792 0.576 -0.392
C 1.333 0.310 -0.227

## OCc1ccc(Br)nc1, C6H6BrNO

Rotational constants (GHz): 4.727, 0.458, 0.427

15
C6H6BrNO
C -1.365 0.797 1.092
H -2.303 1.299 1.269
H 1.269 0.766 -2.132
O 0.062 -0.750 -2.634
H -1.363 1.039 -1.041
C 0.983 -0.195 -1.708
C 1.006 -0.495 0.795
H 1.950 -1.021 0.719
C 0.382 -0.008 -0.343
C -0.635 0.262 2.153
N 0.514 -0.365 2.036
C -0.837 0.654 -0.178
Br -1.339 0.430 3.903
H -0.212 -1.608 -2.302
H 1.887 -0.805 -1.631